## Computed enthalpies of isomers (isolated molecules, 298.15 K)

### C11H18ClF3N2O3S (±1.3 kJ/mol)

| isomer | relative enthalpy (kJ/mol) |
| --- | --- |
| CN(C)[C@@H]1[C@@H](/C=N/O)[C@@](C(F)(F)F)(S(C)(=O)=O)CC[C@@H]1Cl | 0 |
| CN(C)[C@@H]1[C@@H](Cl)CC[C@](C(F)(F)F)(S(C)(=O)=O)[C@H]1/C=N/O | 2 |
| CN(C)[C@@H]1[C@@H](/C=N/O)[C@](C(F)(F)F)(S(C)(=O)=O)CC[C@@H]1Cl | 6 |
| CN(C)[C@@H]1[C@@H](Cl)CC[C@@](C(F)(F)F)(S(C)(=O)=O)[C@H]1/C=N/O | 7 |

### C14H13F3N2OS (±1.3 kJ/mol)

| isomer | relative enthalpy (kJ/mol) |
| --- | --- |
| C[C@@]1(/C=N/c2ccc(C(F)(F)F)c3sncc23)CCOC1 | 0 |
| C[C@@]1(/C=N\c2ccc(C(F)(F)F)c3sncc23)CCOC1 | 21 |

### C9H10F3NO2 (±1 kJ/mol)

| isomer | relative enthalpy (kJ/mol) |
| --- | --- |
| CC(=O)N[C@H]1C=C[C@@H](OC(F)(F)F)C=C1 | 0 |
| CC(=O)N[C@H]1C=C[C@H](OC(F)(F)F)C=C1 | 1 |

### C6H13NO (±1.5 kJ/mol)

| isomer | relative enthalpy (kJ/mol) |
| --- | --- |
| NC[C@@H]1CCCCO1 | 0 |
| CO[C@@H]1CCCCN1 | 21 |
| C=C(C)C[C@@H](O)CN | 31 |
| COC/C=C(\C)CN | 98 |
| C[C@@H]1CCC[C@H]1NO | 119 |
| COCNCC1CC1 | 135 |

### C10H12BNO2S (±1 kJ/mol)

| isomer | relative enthalpy (kJ/mol) |
| --- | --- |
| C=C[C@@H](S/C=C\B(O)O)c1ccncc1 | 0 |
| C=C[C@@H](S/C=C/B(O)O)c1ccncc1 | 1 |

### C5H8N4O2 (±0.9 kJ/mol)

| isomer | relative enthalpy (kJ/mol) |
| --- | --- |
| COCn1cc(/C=N\O)nn1 | 0 |
| COCn1cc(/C=N/O)nn1 | 6 |

### C10H14BrNO (±2 kJ/mol)

| isomer | relative enthalpy (kJ/mol) |
| --- | --- |
| COc1ccc(CC[C@@H](N)Br)cc1 | 0 |
| COC[C@@H](Br)Cc1ccc(N)cc1 | 13 |
| CCc1nccc(CCOC)c1Br | 35 |

### C14H11NOS (±3 kJ/mol)

| isomer | relative enthalpy (kJ/mol) |
| --- | --- |
| O[C@@H](c1cncs1)c1cccc2ccccc12 | 0 |
| Cc1ccc(-c2cc(-c3cccs3)on2)cc1 | 116 |
| c1ccc(Cc2cc(-c3cccs3)on2)cc1 | 131 |
| C=C/C=C(\C(=O)c1ccncc1)c1cccs1 | 132 |